Computed enthalpies of homolysis of O=Cc1cccc2cc(C3CC3)[nH]c12 (isolated molecules, 298.15 K, from a machine-learned potential, ±2 kJ/mol)

bond	radicals formed	enthalpy of homolysis (kJ/mol)
C-C	formyl radical, [CH]=O + [c]1cccc2cc(C3CC3)[nH]c12	441
C-C	O=Cc1cccc2c[c][nH]c12 + [CH]1CC1	505
C-H	O=[C]c1cccc2cc(C3CC3)[nH]c12 + hydrogen atom, [H]	386
C-H	O=Cc1[c]ccc2cc(C3CC3)[nH]c12 + hydrogen atom, [H]	476
C-H	O=Cc1c[c]cc2cc(C3CC3)[nH]c12 + hydrogen atom, [H]	474
C-H	O=Cc1cc[c]c2cc(C3CC3)[nH]c12 + hydrogen atom, [H]	472
C-H	O=Cc1cccc2[c]c(C3CC3)[nH]c12 + hydrogen atom, [H]	502
C-H	O=Cc1cccc2cc([C]3CC3)[nH]c12 + hydrogen atom, [H]	399
C-H	O=Cc1cccc2cc(C3[CH]C3)[nH]c12 + hydrogen atom, [H]	453
N-H	O=Cc1cccc2c1[N]C(C1CC1)=C2 + hydrogen atom, [H]	397